Calculated conformers of C(#C[C@@H]1COCS[C@H]2CCCC[C@H]12)c1ncc2ncnnc2n1 (isolated molecules, atoms numbered as in the SMILES, hydrogens last, ±0.1 kcal/mol):

| conformer | shape | ΔE (kcal/mol) |
| --- | --- | --- |
| 1 | differs in other angles | 0.00 |
| 2 | differs in other angles | 0.53 |
| 3 | differs in other angles | 1.45 |
| 4 | differs in other angles | 1.60 |
| 5 | differs in other angles | 2.25 |